# Heats of reaction, calculated (isolated molecules, 298.15 K, from a machine-learned potential, ±3 kJ/mol)

{"reaction": "C#CCC(CS)CCl + hydrogen chloride (Cl) -> C#CCC(C)CS + chlorine (ClCl)", "type": "reverse of the chlorination of a saturated carbon", "delta_h_kj_per_mol": 119}
{"reaction": "acetylene (C#C) + CCC(C)CS -> C#CCC(C)CS + methane (C)", "type": "reverse of the exchange of groups with methane", "delta_h_kj_per_mol": -36}
{"reaction": "C#CCCC + CCS -> C#CCC(C)CS + methane (C)", "type": "reverse of the exchange of groups with methane", "delta_h_kj_per_mol": -22}
{"reaction": "C#CCC(C)C(S)Cl + hydrogen chloride (Cl) -> C#CCC(C)CS + chlorine (ClCl)", "type": "reverse of the chlorination of a saturated carbon", "delta_h_kj_per_mol": 117}
{"reaction": "acetic acid (CC(=O)O) + N#CCNCN -> CC(=O)NCNCC#N + water (O)", "type": "reverse of the hydrolysis of the C(=O)-N bond", "delta_h_kj_per_mol": -28}
{"reaction": "CC(=O)NC(Cl)NCC#N + hydrogen chloride (Cl) -> CC(=O)NCNCC#N + chlorine (ClCl)", "type": "reverse of the chlorination of a saturated carbon", "delta_h_kj_per_mol": 122}
{"reaction": "N#CCNCNC(=O)CCl + hydrogen chloride (Cl) -> CC(=O)NCNCC#N + chlorine (ClCl)", "type": "reverse of the chlorination of a saturated carbon", "delta_h_kj_per_mol": 106}
{"reaction": "ethane (CC) + N#CCNCNC=O -> CC(=O)NCNCC#N + methane (C)", "type": "reverse of the exchange of groups with methane", "delta_h_kj_per_mol": -50}
{"reaction": "O=C=Cc1ccnc([N+](=O)[O-])c1 + water (O) -> O=C=Cc1ccncc1 + nitric acid (O[N+](=O)[O-])", "type": "reverse of the nitration of the aromatic ring with nitric acid", "delta_h_kj_per_mol": 120}
{"reaction": "O=C=Cc1ccncc1[N+](=O)[O-] + water (O) -> O=C=Cc1ccncc1 + nitric acid (O[N+](=O)[O-])", "type": "reverse of the nitration of the aromatic ring with nitric acid", "delta_h_kj_per_mol": 117}
{"reaction": "ketene (C=C=O) + Cc1ccncc1 -> O=C=Cc1ccncc1 + methane (C)", "type": "reverse of the exchange of groups with methane", "delta_h_kj_per_mol": -16}
{"reaction": "O=C=Cc1ccnc(Cl)c1 + hydrogen chloride (Cl) -> O=C=Cc1ccncc1 + chlorine (ClCl)", "type": "reverse of the chlorination of the aromatic ring", "delta_h_kj_per_mol": 129}